Geometry, calculated (isolated molecules, Å, at the energy minimum)

26
C8H15NO2
H -0.64 1.43 -0.72
H -0.14 -0.35 1.70
H 1.87 -0.09 0.11
O 1.39 1.73 -2.55
H -3.15 0.85 3.01
H 1.51 -1.41 -1.94
C 0.67 -0.89 -1.48
H 0.05 -0.49 -2.29
C -0.79 0.04 0.90
N 3.16 1.62 -1.16
H -1.87 -1.82 0.69
H -1.99 -0.72 -0.68
C -2.49 0.13 2.53
H 0.38 1.82 0.66
H 0.50 -2.29 0.14
H 3.63 2.34 -1.67
C -1.31 -1.12 0.07
H -3.10 -0.70 2.17
C 0.01 1.00 0.04
C -0.15 -1.85 -0.62
H -1.78 -0.25 3.27
H 3.53 1.33 -0.27
C 1.18 0.29 -0.65
C 1.90 1.28 -1.55
O -1.83 0.80 1.49
H -0.53 -2.67 -1.22

Structure: CO[C@H]1CCC[C@@H](C(N)=O)C1